Geometry and vibrations of CN(C)[C@H]1CCC[C@H](NC(=O)CCC[C@H]2CCCCCCN2)[C@H]1N, C19H38N4O, calculated (isolated molecules, Å, at the energy minimum)

62
CN(C)[C@H]1CCC[C@H](NC(=O)CCC[C@H]2CCCCCCN2)[C@H]1N
H -6.1823 2.7758 3.0223
H 6.1769 -2.3345 -0.9222
C -2.5642 4.6263 1.5254
H -2.1860 5.5409 3.4088
H -4.4171 6.3138 3.9463
N -2.2628 3.2990 2.0738
H -4.8841 1.1555 2.0237
H 1.9284 -1.4696 0.6751
H 2.5063 -0.8330 -3.8584
C 3.1908 -3.5569 -2.1156
C -2.9107 5.6509 2.5987
H -1.8148 0.7524 2.5421
H -3.4349 2.3949 0.5681
H 5.1098 -3.5456 -3.0753
H 2.8180 -3.9202 -1.1384
C 2.5770 -2.1770 -2.3373
H 3.0088 -6.4773 -3.7459
H -2.9117 0.0708 1.3556
H -1.5603 1.0873 -0.4947
H -3.9547 1.5968 3.4490
N 2.7665 -4.4935 -3.1626
H 1.0706 -5.4266 -3.9218
C -4.3003 1.9618 2.4770
C 0.6964 -0.4314 -0.5808
H -0.4277 1.7225 0.6730
C 5.2230 -2.1631 -1.4199
H 5.3865 -1.4177 -2.1972
H -5.4108 3.6546 1.7363
H -1.2931 3.0926 1.8949
C 2.9388 -1.2099 -1.1841
C 4.7240 -3.4655 -2.0590
H 3.1473 -6.2341 -1.9940
H 5.1085 -4.3167 -1.4956
H -2.7710 6.6518 2.1815
C -3.0801 2.1883 1.5909
H -5.0401 5.8479 2.3828
H 3.0959 -0.2339 -1.6459
C -2.2431 0.9141 1.5470
C 1.3207 -4.6608 -3.1904
H 2.9650 -2.3367 -4.3210
H 0.9177 -4.9732 -2.2138
H 4.4602 -5.7381 -3.0815
H -1.6983 4.9893 0.9660
H -3.3840 4.5521 0.8044
H -5.5617 4.3825 4.4282
C 4.2015 -1.6168 -0.4342
C -4.7416 4.2040 3.7308
H -1.0717 -1.2246 0.2631
N 3.0687 -1.6338 -3.5984
H 0.8252 -3.7412 -3.4892
H 1.4888 -2.2625 -2.3193
H 4.5944 -0.7599 0.1135
C 3.3811 -5.8001 -2.9797
H -3.9202 3.7892 4.3175
H 3.9596 -2.3879 0.3058
C -4.3248 5.5611 3.1604
C -5.2169 3.1644 2.6949
H 0.0498 -0.6085 1.4659
N 1.8424 -1.0710 -0.2423
C -0.3811 -0.4059 0.4828
O 0.5423 0.0736 -1.6833
C -1.1408 0.9132 0.4963

Vibrational wavenumbers, cm⁻¹: 4, 14, 23, 38, 44, 61, 70, 80, 86, 112, 132, 137, 146, 164, 195, 202, 223, 232, 249, 260, 270, 272, 276, 287, 292, 339, 346, 347, 370, 380, 393, 407, 414, 443, 452, 464, 485, 491, 508, 545, 562, 582, 637, 686, 690, 729, 738, 758, 778, 801, 838, 847, 854, 856, 896, 898, 907, 921, 939, 943, 970, 990, 998, 1002, 1022, 1036, 1042, 1055, 1064, 1067, 1075, 1090, 1093, 1099, 1101, 1117, 1118, 1126, 1130, 1144, 1151, 1159, 1175, 1187, 1189, 1194, 1205, 1229, 1234, 1235, 1257, 1266, 1266, 1277, 1288, 1292, 1302, 1303, 1311, 1322, 1328, 1335, 1338, 1348, 1352, 1358, 1372, 1380, 1381, 1389, 1392, 1392, 1396, 1398, 1399, 1407, 1414, 1421, 1422, 1438, 1444, 1472, 1473, 1476, 1477, 1483, 1489, 1491, 1492, 1495, 1498, 1501, 1504, 1504, 1508, 1510, 1514, 1517, 1523, 1539, 1640, 1730, 2879, 2929, 2931, 2940, 3005, 3005, 3009, 3010, 3014, 3019, 3023, 3026, 3032, 3034, 3042, 3044, 3052, 3055, 3057, 3057, 3061, 3063, 3066, 3070, 3074, 3081, 3084, 3090, 3092, 3093, 3100, 3110, 3137, 3146, 3486, 3575, 3576, 3647
Zero-point energy: 15.556 eV
Entropy at 298.15 K (vibrations below 60 cm^-1 counted as 60): 721.6 J/(mol K)
Rotational constants (GHz): 0.652, 0.061, 0.058